# Effects of one substituent, computed (gas phase, 298.15 K, ±0.5 kcal/mol)

## Bond dissociation enthalpy

substituent: molecule | product | bond dissociation enthalpy (kcal/mol)
carbamoyl: NC(=O)c1cc(CO)n[nH]1 | NC(=O)c1[c]c(CO)n[nH]1 + [H] | 120.3
cyclopropyl: OCc1cc(C2CC2)[nH]n1 | OCc1[c]c(C2CC2)[nH]n1 + [H] | 120.4
formyl: O=Cc1cc(CO)n[nH]1 | O=Cc1[c]c(CO)n[nH]1 + [H] | 121.0
ethynyl: C#Cc1cc(CO)n[nH]1 | C#Cc1[c]c(CO)n[nH]1 + [H] | 121.5
methoxycarbonyl: COC(=O)c1cc(CO)n[nH]1 | COC(=O)c1[c]c(CO)n[nH]1 + [H] | 121.5
carboxy: O=C(O)c1cc(CO)n[nH]1 | O=C(O)c1[c]c(CO)n[nH]1 + [H] | 121.7
acetoxy: CC(=O)Oc1cc(CO)n[nH]1 | CC(=O)Oc1[c]c(CO)n[nH]1 + [H] | 121.7
trifluoromethyl: OCc1cc(C(F)(F)F)[nH]n1 | OCc1[c]c(C(F)(F)F)[nH]n1 + [H] | 121.7

tert-butyl: COc1ccc(C(C)(C)C)cc1 | COc1[c]cc(C(C)(C)C)cc1 + [H] | 112.2
silyl: COc1ccc([SiH3])cc1 | COc1[c]cc([SiH3])cc1 + [H] | 112.3
methylthio: COc1ccc(SC)cc1 | COc1[c]cc(SC)cc1 + [H] | 112.4
acetyl: COc1ccc(C(C)=O)cc1 | COc1[c]cc(C(C)=O)cc1 + [H] | 112.4
acetamido: COc1ccc(NC(C)=O)cc1 | COc1[c]cc(NC(C)=O)cc1 + [H] | 112.5
H: anisole (COc1ccccc1) | COc1[c]cccc1 + [H] | 112.5
oxiranyl: (4-methoxyphenyl)oxirane (COc1ccc(C2CO2)cc1) | COc1[c]cc(C2CO2)cc1 + [H] | 112.5
methoxycarbonyl: COC(=O)c1ccc(OC)cc1 | COC(=O)c1c[c]c(OC)cc1 + [H] | 112.8

## Deprotonation enthalpy

substituent: molecule | product | deprotonation enthalpy (kcal/mol)
carboxy: CC(=O)CC(=O)CC(=O)O | CC(=O)CC(=O)[CH-]C(=O)O | 324.8
formyl: CC(=O)CC(=O)CC=O | CC(=O)CC(=O)[CH-]C=O | 331.0
trifluoromethyl: CC(=O)CC(=O)CC(F)(F)F | CC(=O)CC(=O)[CH-]C(F)(F)F | 341.1
mercapto: CC(=O)CC(=O)CS | CC(=O)CC(=O)[CH-]S | 346.5
chloro: CC(=O)CC(=O)CCl | CC(=O)CC(=O)[CH-]Cl | 347.8
benzyl: CC(=O)CC(=O)CCc1ccccc1 | CC(=O)CC(=O)[CH-]Cc1ccccc1 | 351.4
fluoro: CC(=O)CC(=O)CF | CC(=O)CC(=O)[CH-]F | 354.5
H: acetylacetone (CC(=O)CC(C)=O) | [CH2-]C(=O)CC(C)=O | 358.3